## Conformers (calculated, gas phase, atoms numbered as in the SMILES, hydrogens last, ±0.1 kcal/mol)

### C#Cc1ccc(O)c2c(/C(=C\[C@H]3CC[C@H](Cl)S3)CCN)cncc12

| conformer | shape | ΔE (kcal/mol) |
| --- | --- | --- |
| 1 | C5-C6-O7-H28 -143°; C8-C9-C10-C11 64°; C10-C11-C12-C13 122°; C9-C10-C18-C19 62°; C10-C18-C19-N20 55°; hydrogen bond O7-H···N20 1.79 Å | 0.00 |
| 2 | C5-C6-O7-H28 142°; C8-C9-C10-C11 -61°; C10-C11-C12-C13 125°; C9-C10-C18-C19 -102°; C10-C18-C19-N20 53°; hydrogen bond O7-H···N20 1.78 Å | 2.49 |
| 3 | C5-C6-O7-H28 -171°; C8-C9-C10-C11 -95°; C10-C11-C12-C13 125°; C9-C10-C18-C19 59°; C10-C18-C19-N20 57° | 5.45 |
| 4 | C5-C6-O7-H28 -171°; C8-C9-C10-C11 -105°; C10-C11-C12-C13 133°; C9-C10-C18-C19 71°; C10-C18-C19-N20 -178° | 5.54 |
| 5 | C5-C6-O7-H28 -171°; C8-C9-C10-C11 -100°; C10-C11-C12-C13 136°; C9-C10-C18-C19 -169°; C10-C18-C19-N20 -69° | 5.88 |

### C#Cc1ccc(O)c2c(/C(=C\[C@H]3CC[C@@H](Cl)S3)CCN)cncc12

| conformer | shape | ΔE (kcal/mol) |
| --- | --- | --- |
| 1 | C5-C6-O7-H28 144°; C8-C9-C10-C11 -65°; C10-C11-C12-C13 127°; C9-C10-C18-C19 -60°; C10-C18-C19-N20 -56°; hydrogen bond O7-H···N20 1.78 Å | 0.00 |
| 2 | C5-C6-O7-H28 -171°; C8-C9-C10-C11 -91°; C10-C11-C12-C13 121°; C9-C10-C18-C19 -164°; C10-C18-C19-N20 62° | 4.05 |
| 3 | C5-C6-O7-H28 -170°; C8-C9-C10-C11 -99°; C10-C11-C12-C13 127°; C9-C10-C18-C19 -165°; C10-C18-C19-N20 61° | 4.08 |
| 4 | C5-C6-O7-H28 -171°; C8-C9-C10-C11 -97°; C10-C11-C12-C13 123°; C9-C10-C18-C19 70°; C10-C18-C19-N20 180° | 5.74 |
| 5 | C5-C6-O7-H28 137°; C8-C9-C10-C11 -80°; C10-C11-C12-C13 6°; C9-C10-C18-C19 -61°; C10-C18-C19-N20 -59°; hydrogen bond O7-H···N20 1.77 Å | 6.15 |

### N[C@H](Cc1ccccc1)C(=O)NCCO

| conformer | shape | ΔE (kcal/mol) |
| --- | --- | --- |
| 1 | H16-N1-C2-C3 -159°; N1-C2-C3-C4 64°; C2-C3-C4-C5 -105°; N1-C2-C10-O11 -165°; C2-C10-N12-C13 -180°; hydrogen bond N12-H···N1 2.15 Å; hydrogen bond O15-H···O11 1.84 Å | 0.00 |
| 2 | H16-N1-C2-C3 54°; N1-C2-C3-C4 -63°; C2-C3-C4-C5 92°; N1-C2-C10-O11 -171°; C2-C10-N12-C13 179°; hydrogen bond O15-H···O11 1.86 Å | 1.73 |
| 3 | H16-N1-C2-C3 -44°; N1-C2-C3-C4 64°; C2-C3-C4-C5 -102°; N1-C2-C10-O11 -165°; C2-C10-N12-C13 178° | 1.82 |
| 4 | H16-N1-C2-C3 -165°; N1-C2-C3-C4 63°; C2-C3-C4-C5 -100°; N1-C2-C10-O11 -166°; C2-C10-N12-C13 171° | 1.86 |